Calculated positions (Å) and forces (eV/Å, ±0.009), distorted molecules. Atoms in the order of the SMILES, hydrogens last

N#CC[C@@H](O)[C@H](O)Cc1ccc(Cl)cc1:

Energy above the relaxed shape: 2.747 eV

atom x y z Fx Fy Fz
N1 3.661 -2.637 0.523 6.880 -9.073 -9.230
C2 3.152 -1.959 1.164 -7.513 9.544 11.271
C3 2.462 -1.180 2.303 -0.334 -1.879 -1.148
C4 0.917 -1.117 2.015 1.045 -2.618 2.959
O5 0.311 -0.470 3.138 -0.511 -3.917 -0.157
C6 0.652 -0.436 0.770 -2.153 0.090 -3.024
O7 0.968 0.913 0.968 0.050 0.821 -0.336
C8 -0.867 -0.621 0.353 1.309 0.342 2.028
C9 -1.201 0.207 -0.779 -0.542 -0.460 -2.223
C10 -0.988 -0.262 -2.092 2.916 -5.676 6.482
C11 -1.170 0.439 -3.110 -1.275 5.113 -11.085
C12 -1.731 1.764 -3.084 -0.145 -1.299 2.202
Cl13 -2.147 2.705 -4.459 0.290 -0.325 0.143
C14 -2.055 2.181 -1.780 -1.738 5.325 -4.125
C15 -1.771 1.446 -0.724 -0.025 -0.538 5.597
H16 2.673 -1.595 3.324 -0.168 0.004 -1.265
H17 2.852 -0.203 2.270 0.367 1.285 0.020
H18 0.488 -2.178 2.027 0.691 1.407 -0.257
H19 0.474 0.400 2.986 0.543 4.114 -0.387
H20 1.174 -0.868 -0.102 0.496 0.112 0.552
H21 0.611 1.455 0.242 0.193 -0.458 0.403
H22 -1.403 -0.288 1.212 -0.637 0.271 0.720
H23 -1.096 -1.667 0.254 0.116 -0.443 -0.447
H24 -0.461 -1.251 -2.182 -0.803 0.873 -0.017
H25 -0.925 0.092 -4.244 -0.473 0.463 2.951
H26 -2.544 3.261 -1.658 1.071 -2.556 -0.212
H27 -2.033 1.856 0.306 0.350 -0.522 -1.416

C/C=C\[C@@H](C=O)C(C)(C)C:

Energy above the relaxed shape: 10.702 eV

atom x y z Fx Fy Fz
C1 -2.299 -0.092 1.853 -0.081 7.852 11.734
C2 -1.008 0.959 1.946 -18.982 -7.812 21.732
C3 -0.347 1.079 1.087 18.568 5.692 -21.333
C4 -0.397 0.610 -0.431 4.685 2.965 5.483
C5 -0.132 1.887 -1.067 -7.362 -4.181 -6.572
O6 -0.914 1.998 -2.091 2.431 1.874 2.495
C7 0.764 -0.377 -0.566 -4.658 -2.665 -4.807
C8 0.624 -0.942 -2.279 1.542 4.810 3.534
C9 0.250 -1.589 0.260 4.446 -3.211 -7.279
C10 2.153 0.092 -0.321 -2.560 -2.109 -10.196
H11 -2.436 -0.259 0.985 -2.288 -2.805 -10.947
H12 -3.338 0.572 2.373 2.903 -1.641 -1.950
H13 -2.304 -0.848 2.565 0.722 -1.683 0.743
H14 -0.873 0.995 3.017 0.466 1.501 0.012
H15 0.573 1.829 1.216 -1.336 -1.701 -0.190
H16 -1.323 0.298 -0.611 -3.298 -1.617 -1.344
H17 0.751 2.313 -1.024 4.070 3.103 0.639
H18 -0.346 -1.169 -2.335 -4.023 -0.769 -0.316
H19 1.109 -1.856 -2.290 1.953 -1.174 -0.799
H20 0.751 -0.007 -2.903 0.752 -1.707 0.201
H21 -0.664 -2.096 0.163 -1.484 0.369 -0.345
H22 1.062 -2.468 -0.133 -1.961 1.826 1.352
H23 0.552 -1.355 1.130 1.397 0.917 6.958
H24 2.210 0.025 0.568 1.880 0.858 11.828
H25 2.690 -0.746 -0.703 1.122 -0.215 -0.537
H26 2.245 0.937 -0.926 1.097 1.520 -0.093

CC(=O)N[C@@H]1O[C@@H]1CN:

Energy above the relaxed shape: 0.178 eV

atom x y z Fx Fy Fz
C1 -0.470 -2.721 1.228 -0.002 0.009 0.007
C2 -0.802 -1.276 1.500 0.012 0.042 0.002
O3 -1.508 -0.928 2.427 0.002 -0.015 -0.010
N4 -0.248 -0.390 0.616 -0.002 -0.019 0.012
C5 -0.573 0.977 0.655 -0.013 -0.001 -0.002
O6 -1.269 1.542 -0.477 0.014 0.008 0.004
C7 0.080 1.958 -0.203 -0.006 0.013 0.002
C8 1.110 1.623 -1.252 -0.060 -0.060 0.054
N9 0.831 0.337 -1.891 -3.103 0.901 3.289
H10 0.485 -2.835 0.719 -0.004 -0.001 -0.006
H11 -1.253 -3.143 0.599 0.000 -0.007 -0.004
H12 -0.458 -3.260 2.169 0.001 -0.007 0.003
H13 0.266 -0.705 -0.195 -0.008 0.003 0.001
H14 -0.981 1.271 1.611 0.008 -0.003 -0.005
H15 0.160 2.974 0.170 -0.001 0.001 0.007
H16 2.088 1.575 -0.771 0.005 -0.003 0.003
H17 1.138 2.454 -1.963 -0.001 0.001 -0.021
H18 -0.090 0.378 -2.310 -0.013 -0.010 0.099
H19 1.441 0.185 -2.573 3.171 -0.850 -3.431